Reaction enthalpies from bond strengths (calculated, gas phase, 298.15 K, bond dissociation enthalpies in kJ/mol, from a machine-learned potential, ±2 kJ/mol):

CC(=O)OCC(O)CS(C)(=O)=O + OO (hydrogen peroxide) → CS(=O)(=O)CC(O)O + CC(=O)OCO: ΔH -270.0 kJ/mol
  broken: C-C in CC(=O)OCC(O)CS(C)(=O)=O 350.2, O-O in OO (hydrogen peroxide) 209.5
  formed: C-O in CS(=O)(=O)CC(O)O 408.4, C-O in CC(=O)OCO 421.3

CC(=O)OC(N)(C#N)CC1CC1 + ClCl (chlorine) → CC(=O)OC(N)(C#N)CCl + ClC1CC1 (chlorocyclopropane): ΔH -70.8 kJ/mol
  broken: C-C in CC(=O)OC(N)(C#N)CC1CC1 426.6, Cl-Cl in ClCl (chlorine) 242.0
  formed: C-Cl in CC(=O)OC(N)(C#N)CCl 355.6, C-Cl in ClC1CC1 (chlorocyclopropane) 383.8

COCC#CCC#N + ClCl (chlorine) → COCC#CCl + N#CCCl: ΔH -37.0 kJ/mol
  broken: C-C in COCC#CCC#N 476.1, Cl-Cl in ClCl (chlorine) 242.0
  formed: C-Cl in COCC#CCl 457.8, C-Cl in N#CCCl 297.3